Computed effects of one substituent (isolated molecules, 298.15 K, machine-learned potential, ±2 kJ/mol):

Bond dissociation enthalpy

substituent: molecule, product, bond dissociation enthalpy (kJ/mol)
- dimethylamino: CN(C)c1ccc(-c2ccccc2)nn1, CN(C)c1[c]cc(-c2ccccc2)nn1 + [H], 454.9
- cyclopropyl: c1ccc(-c2ccc(C3CC3)nn2)cc1, [c]1cc(-c2ccccc2)nnc1C1CC1 + [H], 459.1
- tert-butyl: CC(C)(C)c1ccc(-c2ccccc2)nn1, CC(C)(C)c1[c]cc(-c2ccccc2)nn1 + [H], 459.6
- phenyl: c1ccc(-c2ccc(-c3ccccc3)nn2)cc1, [c]1cc(-c2ccccc2)nnc1-c1ccccc1 + [H], 460.2
- vinyl: C=Cc1ccc(-c2ccccc2)nn1, C=Cc1[c]cc(-c2ccccc2)nn1 + [H], 460.8
- isopropyl: CC(C)c1ccc(-c2ccccc2)nn1, CC(C)c1[c]cc(-c2ccccc2)nn1 + [H], 461.7
- methyl: Cc1ccc(-c2ccccc2)nn1, Cc1[c]cc(-c2ccccc2)nn1 + [H], 462.4
- amino: Nc1ccc(-c2ccccc2)nn1, Nc1[c]cc(-c2ccccc2)nn1 + [H], 462.5
- ethyl: CCc1ccc(-c2ccccc2)nn1, CCc1[c]cc(-c2ccccc2)nn1 + [H], 462.8
- aminomethyl: NCc1ccc(-c2ccccc2)nn1, NCc1[c]cc(-c2ccccc2)nn1 + [H], 464.4
- H: c1ccc(-c2cccnn2)cc1, [c]1cnnc(-c2ccccc2)c1 + [H], 465.4
- hydroxymethyl: OCc1ccc(-c2ccccc2)nn1, OCc1[c]cc(-c2ccccc2)nn1 + [H], 465.8
- mercapto: Sc1ccc(-c2ccccc2)nn1, Sc1[c]cc(-c2ccccc2)nn1 + [H], 466.0
- methylthio: CSc1ccc(-c2ccccc2)nn1, CSc1[c]cc(-c2ccccc2)nn1 + [H], 466.2
- ethynyl: C#Cc1ccc(-c2ccccc2)nn1, C#Cc1[c]cc(-c2ccccc2)nn1 + [H], 468.4
- acetoxy: CC(=O)Oc1ccc(-c2ccccc2)nn1, CC(=O)Oc1[c]cc(-c2ccccc2)nn1 + [H], 470.3
- bromo: Brc1ccc(-c2ccccc2)nn1, Brc1[c]cc(-c2ccccc2)nn1 + [H], 470.5
- cyano: N#Cc1ccc(-c2ccccc2)nn1, N#Cc1[c]cc(-c2ccccc2)nn1 + [H], 471.2
- chloro: Clc1ccc(-c2ccccc2)nn1, Clc1[c]cc(-c2ccccc2)nn1 + [H], 471.3
- methoxy: COc1ccc(-c2ccccc2)nn1, COc1[c]cc(-c2ccccc2)nn1 + [H], 471.4
- trifluoromethyl: FC(F)(F)c1ccc(-c2ccccc2)nn1, FC(F)(F)c1[c]cc(-c2ccccc2)nn1 + [H], 471.5
- acetamido: CC(=O)Nc1ccc(-c2ccccc2)nn1, CC(=O)Nc1[c]cc(-c2ccccc2)nn1 + [H], 471.7
- hydroxy: Oc1ccc(-c2ccccc2)nn1, Oc1[c]cc(-c2ccccc2)nn1 + [H], 472.3
- fluoro: Fc1ccc(-c2ccccc2)nn1, Fc1[c]cc(-c2ccccc2)nn1 + [H], 472.9
- methoxycarbonyl: COC(=O)c1ccc(-c2ccccc2)nn1, COC(=O)c1[c]cc(-c2ccccc2)nn1 + [H], 474.2
- formyl: O=Cc1ccc(-c2ccccc2)nn1, O=Cc1[c]cc(-c2ccccc2)nn1 + [H], 474.8
- acetyl: CC(=O)c1ccc(-c2ccccc2)nn1, CC(=O)c1[c]cc(-c2ccccc2)nn1 + [H], 475.2
- nitro: O=[N+]([O-])c1ccc(-c2ccccc2)nn1, O=[N+]([O-])c1[c]cc(-c2ccccc2)nn1 + [H], 476.1
- methylsulfonyl: CS(=O)(=O)c1ccc(-c2ccccc2)nn1, CS(=O)(=O)c1[c]cc(-c2ccccc2)nn1 + [H], 477.4
- carbamoyl: NC(=O)c1ccc(-c2ccccc2)nn1, NC(=O)c1[c]cc(-c2ccccc2)nn1 + [H], 478.3
- carboxy: O=C(O)c1ccc(-c2ccccc2)nn1, O=C(O)c1[c]cc(-c2ccccc2)nn1 + [H], 479.0

- vinyl: C=CCC(N)CN, [CH2]C=C + N[CH]CN, 284.5
- phenyl: NCC(N)Cc1ccccc1, N[CH]CN + [CH2]c1ccccc1, 294.6
- ethynyl: C#CCC(N)CN, C#C[CH2] + N[CH]CN, 301.0
- dimethylamino: CN(C)CC(N)CN, [CH2]N(C)C + N[CH]CN, 309.7
- methylthio: CSCC(N)CN, [CH2]SC + N[CH]CN, 313.2
- amino: NCC(N)CN, [CH2]N + N[CH]CN, 313.7
- formyl: NCC(N)CC=O, N[CH]CN + [CH2]C=O, 320.0
- mercapto: NCC(N)CS, N[CH]CN + [CH2]S, 320.6
- cyano: N#CCC(N)CN, [CH2]C#N + N[CH]CN, 321.0
- acetyl: CC(=O)CC(N)CN, [CH2]C(C)=O + N[CH]CN, 323.6
- acetamido: CC(=O)NCC(N)CN, [CH2]NC(C)=O + N[CH]CN, 328.5
- cyclopropyl: NCC(N)CC1CC1, N[CH]CN + [CH2]C1CC1, 332.0
- methoxycarbonyl: COC(=O)CC(N)CN, [CH2]C(=O)OC + N[CH]CN, 332.5
- methoxy: COCC(N)CN, [CH2]OC + N[CH]CN, 332.6
- tert-butyl: CC(C)(C)CC(N)CN, [CH2]C(C)(C)C + N[CH]CN, 334.6
- methyl: CCC(N)CN, [CH2]C + N[CH]CN, 337.7
- carboxy: NCC(N)CC(=O)O, N[CH]CN + [CH2]C(=O)O, 338.5
- isopropyl: CC(C)CC(N)CN, [CH2]C(C)C + N[CH]CN, 338.6
- hydroxy: NCC(N)CO, N[CH]CN + [CH2]O, 340.8
- ethyl: CCCC(N)CN, [CH2]CC + N[CH]CN, 341.5
- chloro: NCC(N)CCl, N[CH]CN + [CH2]Cl, 341.7
- carbamoyl: NCC(N)CC(N)=O, N[CH]CN + [CH2]C(N)=O, 341.8
- aminomethyl: NCCC(N)CN, [CH2]CN + N[CH]CN, 344.2
- H: CC(N)CN, [CH3] + N[CH]CN, 344.9
- acetoxy: CC(=O)OCC(N)CN, [CH2]OC(C)=O + N[CH]CN, 345.3
- benzyl: NCC(N)CCc1ccccc1, N[CH]CN + [CH2]Cc1ccccc1, 346.3
- bromo: NCC(N)CBr, N[CH]CN + [CH2]Br, 347.0
- nitro: NCC(N)C[N+](=O)[O-], N[CH]CN + [CH2][N+](=O)[O-], 351.8
- hydroxymethyl: NCC(N)CCO, N[CH]CN + [CH2]CO, 351.9
- fluoro: NCC(N)CF, N[CH]CN + [CH2]F, 353.6
- trifluoromethyl: NCC(N)CC(F)(F)F, N[CH]CN + [CH2]C(F)(F)F, 355.7
- methylsulfonyl: CS(=O)(=O)CC(N)CN, [CH2]S(C)(=O)=O + N[CH]CN, 362.5

Proton affinity

substituent: molecule, product, proton affinity (kJ/mol)
- nitro: Nc1cncc([N+](=O)[O-])c1, Nc1c[nH+]cc([N+](=O)[O-])c1, 900.4
- cyano: N#Cc1cncc(N)c1, N#Cc1c[nH+]cc(N)c1, 902.0
- trifluoromethyl: Nc1cncc(C(F)(F)F)c1, Nc1c[nH+]cc(C(F)(F)F)c1, 918.8
- methylsulfonyl: CS(=O)(=O)c1cncc(N)c1, CS(=O)(=O)c1c[nH+]cc(N)c1, 919.9
- formyl: Nc1cncc(C=O)c1, Nc1c[nH+]cc(C=O)c1, 926.9
- fluoro: Nc1cncc(F)c1, Nc1c[nH+]cc(F)c1, 929.5
- chloro: Nc1cncc(Cl)c1, Nc1c[nH+]cc(Cl)c1, 931.9
- bromo: Nc1cncc(Br)c1, Nc1c[nH+]cc(Br)c1, 933.6
- carboxy: Nc1cncc(C(=O)O)c1, Nc1c[nH+]cc(C(=O)O)c1, 936.2
- acetyl: CC(=O)c1cncc(N)c1, CC(=O)c1c[nH+]cc(N)c1, 939.9
- carbamoyl: NC(=O)c1cncc(N)c1, NC(=O)c1c[nH+]cc(N)c1, 940.0
- ethynyl: C#Cc1cncc(N)c1, C#Cc1c[nH+]cc(N)c1, 945.8
- methoxycarbonyl: COC(=O)c1cncc(N)c1, COC(=O)c1c[nH+]cc(N)c1, 946.5
- mercapto: Nc1cncc(S)c1, Nc1c[nH+]cc(S)c1, 947.6
- hydroxy: Nc1cncc(O)c1, Nc1c[nH+]cc(O)c1, 953.0
- acetoxy: CC(=O)Oc1cncc(N)c1, CC(=O)Oc1c[nH+]cc(N)c1, 955.0
- H: 3-aminopyridine (Nc1cccnc1), Nc1ccc[nH+]c1, 955.0
- vinyl: C=Cc1cncc(N)c1, C=Cc1c[nH+]cc(N)c1, 960.3
- methylthio: CSc1cncc(N)c1, CSc1c[nH+]cc(N)c1, 962.8
- acetamido: CC(=O)Nc1cncc(N)c1, CC(=O)Nc1c[nH+]cc(N)c1, 966.3
- methyl: Cc1cncc(N)c1, Cc1c[nH+]cc(N)c1, 966.4
- methoxy: COc1cncc(N)c1, COc1c[nH+]cc(N)c1, 966.5
- hydroxymethyl: Nc1cncc(CO)c1, Nc1c[nH+]cc(CO)c1, 968.3
- phenyl: Nc1cncc(-c2ccccc2)c1, Nc1c[nH+]cc(-c2ccccc2)c1, 968.4
- ethyl: CCc1cncc(N)c1, CCc1c[nH+]cc(N)c1, 969.1
- isopropyl: CC(C)c1cncc(N)c1, CC(C)c1c[nH+]cc(N)c1, 971.3
- cyclopropyl: Nc1cncc(C2CC2)c1, Nc1c[nH+]cc(C2CC2)c1, 972.2
- benzyl: Nc1cncc(Cc2ccccc2)c1, Nc1c[nH+]cc(Cc2ccccc2)c1, 974.4
- amino: Nc1cncc(N)c1, Nc1c[nH+]cc(N)c1, 975.2
- aminomethyl: NCc1cncc(N)c1, NCc1c[nH+]cc(N)c1, 975.6
- tert-butyl: CC(C)(C)c1cncc(N)c1, CC(C)(C)c1c[nH+]cc(N)c1, 975.9
- dimethylamino: CN(C)c1cncc(N)c1, CN(C)c1c[nH+]cc(N)c1, 993.1